Bond dissociation enthalpy by substituent, computed (gas phase, 298.15 K, from a machine-learned potential, ±0.6 kcal/mol):

substituent,molecule,product,bond dissociation enthalpy (kcal/mol)
fluoro,O=C(CCc1ccccc1)c1cccc(F)c1,O=C([CH]Cc1ccccc1)c1cccc(F)c1 + [H],91.6
amino,Nc1cccc(C(=O)CCc2ccccc2)c1,Nc1cccc(C(=O)[CH]Cc2ccccc2)c1 + [H],91.8
hydroxy,O=C(CCc1ccccc1)c1cccc(O)c1,O=C([CH]Cc1ccccc1)c1cccc(O)c1 + [H],91.8
aminomethyl,NCc1cccc(C(=O)CCc2ccccc2)c1,NCc1cccc(C(=O)[CH]Cc2ccccc2)c1 + [H],91.8
H,O=C(CCc1ccccc1)c1ccccc1,O=C([CH]Cc1ccccc1)c1ccccc1 + [H],91.8
methoxy,COc1cccc(C(=O)CCc2ccccc2)c1,COc1cccc(C(=O)[CH]Cc2ccccc2)c1 + [H],91.8
ethynyl,C#Cc1cccc(C(=O)CCc2ccccc2)c1,C#Cc1cccc(C(=O)[CH]Cc2ccccc2)c1 + [H],91.8
chloro,O=C(CCc1ccccc1)c1cccc(Cl)c1,O=C([CH]Cc1ccccc1)c1cccc(Cl)c1 + [H],91.9
methyl,Cc1cccc(C(=O)CCc2ccccc2)c1,Cc1cccc(C(=O)[CH]Cc2ccccc2)c1 + [H],91.9
methylthio,CSc1cccc(C(=O)CCc2ccccc2)c1,CSc1cccc(C(=O)[CH]Cc2ccccc2)c1 + [H],91.9
formyl,O=Cc1cccc(C(=O)CCc2ccccc2)c1,O=Cc1cccc(C(=O)[CH]Cc2ccccc2)c1 + [H],92.0
bromo,O=C(CCc1ccccc1)c1cccc(Br)c1,O=C([CH]Cc1ccccc1)c1cccc(Br)c1 + [H],92.1
cyano,N#Cc1cccc(C(=O)CCc2ccccc2)c1,N#Cc1cccc(C(=O)[CH]Cc2ccccc2)c1 + [H],92.2
vinyl,C=Cc1cccc(C(=O)CCc2ccccc2)c1,C=Cc1cccc(C(=O)[CH]Cc2ccccc2)c1 + [H],92.3
ethyl,CCc1cccc(C(=O)CCc2ccccc2)c1,CCc1cccc(C(=O)[CH]Cc2ccccc2)c1 + [H],92.4
mercapto,O=C(CCc1ccccc1)c1cccc(S)c1,O=C([CH]Cc1ccccc1)c1cccc(S)c1 + [H],92.7
hydroxymethyl,O=C(CCc1ccccc1)c1cccc(CO)c1,O=C([CH]Cc1ccccc1)c1cccc(CO)c1 + [H],93.4